# Car cut from gold, Au60, computed

Root-mean-square spreads of the atoms along three axes (Å): as cut 5.3 × 3.5 × 2.5, relaxed 3.8 × 2.8 × 2.2

Energy released: 28.1 eV, error not measured

As cut (Å):
Au (-8.10, 0.02, 0.01); Au (-6.06, -8.07, -2.04); Au (-6.06, -6.05, -4.01); Au (-6.03, -6.04, -0.00); Au (-6.09, -4.01, -2.03); Au (-6.08, -2.01, -0.04); Au (-6.10, -0.04, -2.05); Au (-6.06, 0.03, 2.04); Au (-6.07, 2.03, -4.02); Au (-6.05, 2.02, 0.02); Au (-6.05, 4.10, -2.02); Au (-6.11, 6.03, -0.01); Au (-4.05, -6.03, -2.03); Au (-4.04, -4.05, 0.00); Au (-4.08, -2.01, -2.00); Au (-4.06, -2.03, 2.00); Au (-4.02, -2.03, 6.03); Au (-4.02, -0.01, 0.00); Au (-4.04, -0.03, 4.01); Au (-4.07, 2.05, -1.98); Au (-4.05, 4.08, 0.02); Au (-4.04, 6.05, -2.05); Au (-2.02, -2.03, -0.01); Au (-2.02, -2.03, 4.06); Au (-2.02, 0.01, 2.01); Au (-2.02, 0.00, 6.06); Au (-0.02, -2.03, 2.02); Au (0.03, -2.03, 6.06); Au (-0.02, 0.00, 0.00); Au (0.00, 0.01, 4.02); Au (2.01, -1.99, 0.03); Au (2.01, -2.01, 4.02); Au (2.05, -0.01, 2.05); Au (2.03, 0.01, 6.06); Au (4.06, -6.07, -2.01); Au (4.04, -4.03, -0.00); Au (4.03, -2.02, -2.01); Au (4.04, -2.00, 2.04); Au (4.08, 0.01, -0.02); Au (4.04, 2.01, -2.04); Au (4.04, 4.07, -0.02); Au (6.11, -8.06, -2.03); Au (6.07, -6.06, -4.05); Au (6.07, -6.04, -0.02); Au (6.09, -3.97, -2.01); Au (6.07, -2.02, 0.00); Au (6.05, -0.01, -2.02); Au (6.05, -0.00, 2.03); Au (6.05, 2.03, -4.03); Au (6.06, 2.01, -0.00); Au (6.04, 4.05, -2.02); Au (6.02, 6.07, 0.03); Au (8.12, -6.08, -2.01); Au (8.08, -4.07, -0.02); Au (8.06, -2.08, -2.01); Au (8.12, -2.05, 2.03); Au (8.07, -0.01, 0.02); Au (8.09, 2.01, -2.03); Au (8.10, 4.07, -0.00); Au (8.09, 6.07, -2.02)

Relaxed (Å):
Au -5.71 1.26 0.51
Au -2.99 -5.33 0.49
Au -2.03 -4.11 -1.71
Au -3.48 -3.37 2.25
Au -4.41 -3.16 -0.47
Au -4.70 -1.09 1.35
Au -5.19 -0.69 -1.33
Au -3.80 1.46 2.42
Au -4.64 0.12 -3.93
Au -3.87 3.31 0.36
Au -4.82 1.97 -1.90
Au -3.67 4.43 -2.09
Au -0.45 -4.38 0.61
Au -2.03 -2.00 0.31
Au -3.56 -2.15 -2.93
Au -2.95 -0.97 3.39
Au -0.77 -0.97 4.95
Au -2.80 0.59 -0.07
Au -0.66 -0.08 1.69
Au -2.22 0.52 -2.88
Au -1.62 2.85 -1.35
Au -3.41 2.61 -4.08
Au -0.93 -1.79 -2.52
Au -0.86 -2.84 2.89
Au -1.48 2.77 1.50
Au -1.51 1.36 3.88
Au 0.68 -1.96 -0.02
Au 1.16 -2.85 4.85
Au -0.17 0.54 -1.12
Au 0.85 2.11 2.75
Au 0.69 -3.95 -2.17
Au 1.77 -3.12 2.27
Au 2.04 0.30 0.80
Au 1.49 -0.48 3.52
Au 2.73 -5.75 -2.31
Au 2.22 -4.56 0.06
Au 3.21 -3.13 -3.03
Au 3.41 -1.95 -0.26
Au 1.63 -1.10 -2.55
Au 2.33 1.36 -1.80
Au 0.82 2.89 -0.00
Au 4.94 -7.34 -2.34
Au 5.00 -4.99 -3.73
Au 4.67 -5.65 -0.27
Au 5.79 -2.95 -2.13
Au 4.37 -3.81 1.64
Au 4.37 -0.63 -2.46
Au 3.88 -1.31 2.55
Au 4.68 2.10 -2.79
Au 3.48 1.38 2.89
Au 3.54 3.48 -0.70
Au 2.62 3.86 1.86
Au 6.90 -5.45 -1.82
Au 6.79 -3.90 0.34
Au 6.11 -1.28 -0.08
Au 6.48 -2.22 2.47
Au 5.98 0.43 2.12
Au 4.74 1.00 -0.27
Au 5.29 2.94 1.57
Au 4.58 5.40 0.83

---

# Chair cut from cubic boron nitride, B6H18N6, heated, 1.5 ps at each temperature

| temperature (K) | bonds left from before heating | pieces | outcome |
| --- | --- | --- | --- |
| 300 | 100% | 1 | bends but holds |
| 700 | 100% | 1 | bends but holds |
| 1100 | 100% | 1 | bends but holds |
| 1600 | 100% | 1 | bends but holds |
| 2200 | 84% | 4 | breaks up |

Pieces at the end of 2200 K: B3H7N2, B2H6N3, BH4N and H